## Proton affinities (calculated, gas phase, 298.15 K, machine-learned potential, ±2 kJ/mol)

### CC(=O)OCC(=O)C=C(O)CO

ion formed,atom,proton affinity (kJ/mol)
CC(=O)OCC(=[OH+])C=C(O)CO,O,891

### CC(=O)OCC(=O)C=CO

ion formed,atom,proton affinity (kJ/mol)
CC(=O)OCC(=[OH+])C=CO,O,870
CC(=[OH+])OCC(=O)C=CO,O,833

### CC(C)(C)C(O)=CC(=O)CCN

ion formed,atom,proton affinity (kJ/mol)
CC(C)(C)C(O)=CC(=O)CC[NH3+],N,963
CC(C)(C)C(O)=CC(=[OH+])CCN,O,926

### CC(C)(C)CC(=O)C=C(O)C(F)F

ion formed,atom,proton affinity (kJ/mol)
CC(C)(C)CC(=[OH+])C=C(O)C(F)F,O,844

### CC(C)C(O)=CC(=O)CC(C)(C)C

ion formed,atom,proton affinity (kJ/mol)
CC(C)C(O)=CC(=[OH+])CC(C)(C)C,O,889

### CC(C)C(O)=CC(=O)CC1CO1

ion formed,atom,proton affinity (kJ/mol)
CC(C)C(O)=CC(=[OH+])CC1CO1,O,891